Calculated isomers of C20H28NPS (gas phase, 298.15 K, ±0.014 eV)

isomer: enthalpy above the lowest of these (eV)
CSc1cc(CCC[C@@H](C)c2ccccc2)ccc1[P@](C)CN: 0.000
CSc1cc(CCC[C@@H](C)c2ccccc2)ccc1[P@@](C)CN: 0.071